**Electron affinities of radicals (calculated, gas phase, 298.15 K, from a machine-learned potential, ±1.8 kJ/mol)**

| radical | anion | electron affinity (kJ/mol) |
| --- | --- | --- |
| [NH]c1nc(Br)no1 | [NH-]c1nc(Br)no1 | 310 |